# Bonds broken and formed, calculated (gas phase, 298.15 K, bond dissociation enthalpies in kJ/mol, machine-learned potential, ±3 kJ/mol)

CC(=O)Oc1cc(Cl)nc(C(N)=O)n1 + hydrogen peroxide (OO) -> hydroxylamine (NO) + CC(=O)Oc1cc(Cl)nc(C(=O)O)n1; broken N-C in CC(=O)Oc1cc(Cl)nc(C(N)=O)n1 430.0, O-O in hydrogen peroxide (OO) 209.5; formed N-O in hydroxylamine (NO) 265.9, C-O in CC(=O)Oc1cc(Cl)nc(C(=O)O)n1 458.9; ΔH 639.5 - 724.8 = -85.3 kJ/mol

CC(=O)Oc1cc(N(C)C)ncn1 + chlorine (ClCl) -> CC(=O)Oc1cc(N(C)CCl)ncn1 + hydrogen chloride (Cl); broken C-H in CC(=O)Oc1cc(N(C)C)ncn1 383.2, Cl-Cl in chlorine (ClCl) 242.0; formed C-Cl in CC(=O)Oc1cc(N(C)CCl)ncn1 327.0, H-Cl in hydrogen chloride (Cl) 431.1; ΔH 625.2 - 758.1 = -132.9 kJ/mol

CC(=O)Oc1cc(N)nc(CN)n1 + hydrogen bromide (Br) -> CC(=O)Br + NCc1nc(N)cc(O)n1; broken C-O in CC(=O)Oc1cc(N)nc(CN)n1 351.9, Br-H in hydrogen bromide (Br) 364.7; formed C-Br in CC(=O)Br 290.0, O-H in NCc1nc(N)cc(O)n1 425.8; ΔH 716.6 - 715.8 = 0.8 kJ/mol